Bond dissociation enthalpies, computed (gas phase, 298.15 K, ±1.9 kJ/mol):

**C=CCOCN**

bond,radicals formed,bond dissociation enthalpy (kJ/mol)
C-O,[CH2]C=C + NC[O],292.8
C-H,C=C[CH]OCN + [H],336.4
C-O,C=CC[O] + [CH2]N,351.9
C-N,[CH2]OCC=C + [NH2],368.5
C-H,C=CCO[CH]N + [H],397.3
C-C,[CH]=C + [CH2]OCN,403.0
N-H,C=CCOC[NH] + [H],428.9
C-H,C=[C]COCN + [H],456.5
C-H,[CH]=CCOCN + [H],465.9

**C=CCOCS**

bond,radicals formed,bond dissociation enthalpy (kJ/mol)
C-O,[CH2]C=C + [O]CS,295.2
C-S,[CH2]OCC=C + [SH],303.3
C-O,C=CC[O] + [CH2]S,336.9
C-H,C=C[CH]OCS + [H],341.0
S-H,C=CCOC[S] + [H],363.3
C-H,C=CCO[CH]S + [H],392.9
C-C,[CH]=C + [CH2]OCS,408.4
C-H,C=[C]COCS + [H],455.2
C-H,[CH]=CCOCS + [H],464.3

**C=CCOC[N+](=O)[O-]**

bond,radicals formed,bond dissociation enthalpy (kJ/mol)
C-N,[CH2]OCC=C + O=[N+][O-],248.3
C-O,[CH2]C=C + [O]C[N+](=O)[O-],304.6
C-H,C=C[CH]OC[N+](=O)[O-] + [H],350.5
C-O,C=CC[O] + [CH2][N+](=O)[O-],365.8
C-H,C=CCO[CH][N+](=O)[O-] + [H],391.0
C-C,[CH]=C + [CH2]OC[N+](=O)[O-],418.2
C-H,C=[C]COC[N+](=O)[O-] + [H],458.7
C-H,[CH]=CCOC[N+](=O)[O-] + [H],466.6

**CC#CCOCC(C)=O**

bond,radicals formed,bond dissociation enthalpy (kJ/mol)
C-O,[CH2]C#CC + CC(=O)C[O],299.7
C-O,CC#CC[O] + [CH2]C(C)=O,332.9
C-C,[CH2]OCC#CC + C[C]=O,333.3
C-C,CC#CCOC[C]=O + [CH3],353.3
C-H,CC#C[CH]OCC(C)=O + [H],355.0
C-H,CC#CCO[CH]C(C)=O + [H],355.2
C-H,[CH2]C#CCOCC(C)=O + [H],382.6
C-H,[CH2]C(=O)COCC#CC + [H],400.3
C-C,[C]#CC + [CH2]OCC(C)=O,501.2
C-C,[CH3] + [C]#CCOCC(C)=O,526.9

**CC#CCOCF**

bond,radicals formed,bond dissociation enthalpy (kJ/mol)
C-O,[CH2]C#CC + [O]CF,295.5
C-H,CC#C[CH]OCF + [H],363.2
C-H,[CH2]C#CCOCF + [H],382.0
C-O,CC#CC[O] + [CH2]F,397.2
C-H,CC#CCO[CH]F + [H],419.1
C-F,[CH2]OCC#CC + [F],487.4
C-C,[C]#CC + [CH2]OCF,506.1
C-C,[CH3] + [C]#CCOCF,527.8

**CC#CCOC[SiH3]**

bond,radicals formed,bond dissociation enthalpy (kJ/mol)
C-O,[CH2]C#CC + [O]C[SiH3],272.5
C-Si,[CH2]OCC#CC + [SiH3],332.5
C-O,CC#CC[O] + [CH2][SiH3],334.1
C-H,CC#C[CH]OC[SiH3] + [H],353.6
C-H,CC#CCO[CH][SiH3] + [H],379.5
C-H,[CH2]C#CCOC[SiH3] + [H],381.0
Si-H,CC#CCOC[SiH2] + [H],388.0
C-C,[C]#CC + [CH2]OC[SiH3],500.2
C-C,[CH3] + [C]#CCOC[SiH3],525.7

**CC(=O)COCC#N**

bond,radicals formed,bond dissociation enthalpy (kJ/mol)
C-O,CC(=O)C[O] + [CH2]C#N,310.6
C-C,C[C]=O + [CH2]OCC#N,336.2
C-O,[CH2]C(C)=O + N#CC[O],338.3
C-C,[CH3] + N#CCOC[C]=O,356.3
C-H,CC(=O)[CH]OCC#N + [H],364.8
C-H,CC(=O)CO[CH]C#N + [H],373.4
C-H,[CH2]C(=O)COCC#N + [H],403.6
C-C,[CH2]OCC(C)=O + [C]#N,476.9

**CC(=O)COCC(C)=O**

bond,radicals formed,bond dissociation enthalpy (kJ/mol)
C-O,[CH2]C(C)=O + CC(=O)C[O],323.7
C-C,C[C]=O + [CH2]OCC(C)=O,330.5
C-H,CC(=O)[CH]OCC(C)=O + [H],348.0
C-C,[CH3] + CC(=O)COC[C]=O,354.2
C-H,[CH2]C(=O)COCC(C)=O + [H],400.5